## Computed conformers of CC[C@H]1CC[C@H]([SiH3])C1=O (gas phase, atoms numbered as in the SMILES, hydrogens last, ±0.004 eV)

conformer	shape	energy above the lowest (eV)
1	C1-C2-C3-C4 67°	0.000
2	C1-C2-C3-C4 -58°	0.018
3	C1-C2-C3-C4 165°	0.027
4	C1-C2-C3-C4 72°	0.032
5	C1-C2-C3-C4 -56°	0.051